Calculated heats of reaction (gas phase, 298.15 K, ±0.4 to 0.8 kcal/mol)

reaction,reaction enthalpy (kcal/mol),ΔG (kcal/mol)
N#CC=[O+][O-] + C (methane) -> C=[O+][O-] + CC#N (acetonitrile),-2.8,-3.7
N#CC=[O+][O-] + O (water) -> NC(=O)C=[O+][O-],-27.1,-15.5
N#CC=[O+][O-] + C (methane) -> C#N (hydrogen cyanide) + CC=[O+][O-],-5.5,-5.7
N#Cc1ccc(C=[O+][O-])cc1 + O (water) -> NC(=O)c1ccc(C=[O+][O-])cc1,-18.8,-7.5
N#Cc1ccc(C=[O+][O-])cc1 + ClCl (chlorine) -> N#Cc1ccc(C=[O+][O-])c(Cl)c1 + Cl (hydrogen chloride),-26.4,-26.0
N#Cc1ccc(C=[O+][O-])cc1 + O[N+](=O)[O-] (nitric acid) -> N#Cc1ccc(C=[O+][O-])c([N+](=O)[O-])c1 + O (water),-21.3,-19.9
N#Cc1ccc(C=[O+][O-])cc1 + O[N+](=O)[O-] (nitric acid) -> N#Cc1ccc(C=[O+][O-])cc1[N+](=O)[O-] + O (water),-20.6,-19.4
NCC=[O+][O-] + C (methane) -> CC=[O+][O-] + CN (methylamine),3.2,0.9
NCC=[O+][O-] + ClCl (chlorine) -> NC(Cl)C=[O+][O-] + Cl (hydrogen chloride),-29.0,-28.8
NCC=[O+][O-] + C (methane) -> C=[O+][O-] + CCN (ethylamine),12.1,9.8
O=CC=[O+][O-] + OO (hydrogen peroxide) -> O=C(O)C=[O+][O-] + O (water),-88.8,-87.0
O=CC=[O+][O-] + [H][H] (hydrogen) -> [O-][O+]=CCO,-23.6,-14.4
O=CC=[O+][O-] + CO (methanol) -> COC(O)C=[O+][O-],-11.0,1.6
O=CC=[O+][O-] + O (water) -> [O-][O+]=CC(O)O,-9.6,2.0
[O-][O+]=CBr + Cl (hydrogen chloride) -> [O-][O+]=CCl + Br (hydrogen bromide),0.9,0.8
[O-][O+]=CC(F)(F)F + C (methane) -> CC=[O+][O-] + FC(F)F (fluoroform),-10.4,-11.4
[O-][O+]=CC(F)(F)F + C (methane) -> C=[O+][O-] + CC(F)(F)F,-7.9,-8.5
[O-][O+]=CC1CO1 + O (water) -> [O-][O+]=CC(O)CO,-25.3,-14.3
[O-][O+]=CC1CO1 + C (methane) -> C=[O+][O-] + CC1CO1 (methyloxirane),7.9,6.3
[O-][O+]=CC1CO1 + ClCl (chlorine) -> [O-][O+]=CC1OC1Cl + Cl (hydrogen chloride),-28.9,-28.3
[O-][O+]=CC1CO1 + ClCl (chlorine) -> [O-][O+]=CC1(Cl)CO1 + Cl (hydrogen chloride),-25.5,-24.9
[O-][O+]=CCO + C (methane) -> CC=[O+][O-] + CO (methanol),4.4,1.9
[O-][O+]=CCO + ClCl (chlorine) -> [O-][O+]=CC(O)Cl + Cl (hydrogen chloride),-30.3,-29.9
[O-][O+]=CCO + C (methane) -> C=[O+][O-] + CCO (ethanol),12.1,9.6
[O-][O+]=CCO -> O=CC=[O+][O-] + [H][H] (hydrogen),23.6,14.4
[O-][O+]=CCc1ccccc1 + ClCl (chlorine) -> [O-][O+]=CC(Cl)c1ccccc1 + Cl (hydrogen chloride),-24.9,-23.9
[O-][O+]=CCc1ccccc1 + O[N+](=O)[O-] (nitric acid) -> O=[N+]([O-])c1ccccc1CC=[O+][O-] + O (water),-28.5,-26.1
[O-][O+]=CCc1ccccc1 + C (methane) -> CC=[O+][O-] + Cc1ccccc1 (toluene),1.9,-0.5
[O-][O+]=CCc1ccccc1 + C (methane) -> C=[O+][O-] + CCc1ccccc1 (ethylbenzene),12.7,10.9